Tautomers, computed (isolated molecules, 298.15 K, ±0.2 to 1 kcal/mol):

tautomer A: tautomer B, ΔH (A to B) (kcal/mol), ΔG (A to B) (kcal/mol)
OC(=NC1CCOC2CCC2C1)c1ccccn1: O=C(NC1CCOC2CCC2C1)c1ccccn1, -13.9, -13.8
O=CCC(O)=C(F)F: O=CCC(=O)C(F)F, -13.1, -13.5
O=CC=C(O)C(F)F: O=CCC(=O)C(F)F, 4.4, 3.3
OC=CC(O)=C(F)F: O=CCC(=O)C(F)F, -16.2, -16.7
O=C(C=CO)C(F)F: O=CCC(=O)C(F)F, 5.1, 4.2
O=C(C=C1N=C(O)NC=C1NO)C1Cc2scnc2C2CCCC12: O=C(Cc1nc(O)ncc1NO)C1Cc2scnc2C2CCCC12, -13.7, -13.3
O=C(Cc1nc(=O)[nH]cc1NO)C1Cc2scnc2C2CCCC12: O=C(Cc1nc(O)ncc1NO)C1Cc2scnc2C2CCCC12, -3.0, -2.8
O=c1nc(CC(O)=C2Cc3scnc3C3CCCC23)c(NO)c[nH]1: O=C(Cc1nc(O)ncc1NO)C1Cc2scnc2C2CCCC12, -15.4, -14.4
ONC1=CNC(O)=NC1=CC(O)=C1Cc2scnc2C2CCCC12: O=C(Cc1nc(O)ncc1NO)C1Cc2scnc2C2CCCC12, -27.7, -26.7
CSC=C(O)OCC#N: CSCC(=O)OCC#N, -25.2, -25.1
C=C(O)COC(O)=CCO: CC(=O)COC(=O)CCO, -39.5, -40.0
CC(O)=COC(=O)CCO: CC(=O)COC(=O)CCO, -9.8, -9.5
CC(=O)COC(O)=CCO: CC(=O)COC(=O)CCO, -26.9, -26.7
C=C(O)COC(=O)CCO: CC(=O)COC(=O)CCO, -13.1, -13.0
O=C(C=CO)OO: O=CCC(=O)OO, 3.3, 1.9
O=CC=C(O)OO: O=CCC(=O)OO, -8.8, -9.9
C#Cc1ccccc1C(C=C1C=CC=C(S)N1)NN: C#Cc1ccccc1C(Cc1cccc(S)n1)NN, -22.8, -22.4
C#Cc1ccccc1C(C=C1C=CCC(=S)N1)NN: C#Cc1ccccc1C(Cc1cccc(S)n1)NN, -13.5, -13.4
C#Cc1ccccc1C(CC1=NC(=S)CC=C1)NN: C#Cc1ccccc1C(Cc1cccc(S)n1)NN, -25.6, -25.3
C#Cc1ccccc1C(Cc1cccc(=S)[nH]1)NN: C#Cc1ccccc1C(Cc1cccc(S)n1)NN, -0.3, -0.8
CCCN=C(O)COC: CCCNC(=O)COC, -14.8, -15.4
CCCNC(O)=COC: CCCNC(=O)COC, -25.7, -25.7
N=CC=CO: N=CCC=O, 4.9, 3.3
NC=CC=O: N=CCC=O, 10.8, 9.8
CCCC(C)OC(O)=CS: CCCC(C)OC(=O)CS, -22.4, -23.5
CCCC(C)OC(O)C=S: CCCC(C)OC(=O)CS, -28.3, -28.6
CS(=O)(=O)C1C(=S)C=CC=C1c1ccccc1: CS(=O)(=O)c1c(S)cccc1-c1ccccc1, -17.7, -17.4